Distorted molecules, calculated positions (Å) and forces (eV/Å, ±0.009). Atoms in the order of the SMILES, hydrogens last

OC[C@H]1O[C@@H]1C(F)F:

Energy above the relaxed shape: 1.03 eV

| atom | x (Å) | y (Å) | z (Å) | Fx (eV/Å) | Fy (eV/Å) | Fz (eV/Å) |
| --- | --- | --- | --- | --- | --- | --- |
| O1 | 1.10 | -0.97 | 1.82 | 4.62 | -3.70 | -4.32 |
| C2 | 0.33 | -1.55 | 0.81 | 1.14 | -2.09 | 2.08 |
| C3 | -0.44 | -0.63 | 0.04 | -0.75 | 4.45 | -1.94 |
| O4 | -0.83 | 0.51 | 0.83 | 0.18 | 0.22 | -1.93 |
| C5 | 0.17 | 0.78 | -0.29 | -1.51 | -2.73 | 3.39 |
| C6 | -0.32 | 1.60 | -1.43 | -0.14 | -2.43 | 0.60 |
| F7 | -1.48 | 1.08 | -1.95 | 0.79 | 0.61 | 0.29 |
| F8 | 0.66 | 1.42 | -2.33 | 0.30 | 0.52 | -1.23 |
| H9 | 0.69 | -0.44 | 2.38 | -3.73 | 3.74 | 3.64 |
| H10 | 0.97 | -2.14 | 0.18 | 0.41 | -0.01 | -0.07 |
| H11 | -0.30 | -2.26 | 1.33 | -0.76 | -0.37 | -0.21 |
| H12 | -1.17 | -1.02 | -0.70 | 0.43 | 0.33 | 0.78 |
| H13 | 1.15 | 0.96 | 0.21 | -0.65 | 0.14 | -0.99 |
| H14 | -0.45 | 2.61 | -1.19 | -0.34 | 1.32 | -0.07 |

Bond to hydrogen, length, relaxed length, force on H away from its neighbour:
O1–H9 0.87 0.97 6.36
C2–H10 1.07 1.09 0.29
C2–H11 1.08 1.10 0.58
C3–H12 1.11 1.09 -0.92
C5–H13 1.11 1.08 -0.99
C6–H14 1.05 1.09 1.30

CS(=O)(=O)CC(=O)/C=C(\O)CCO:

Energy above the relaxed shape: 8.13 eV

| atom | x (Å) | y (Å) | z (Å) | Fx (eV/Å) | Fy (eV/Å) | Fz (eV/Å) |
| --- | --- | --- | --- | --- | --- | --- |
| C1 | 2.84 | 1.75 | 1.07 | 6.52 | 8.41 | -2.60 |
| S2 | 1.98 | 2.48 | -0.32 | 4.14 | -6.85 | -0.49 |
| O3 | 0.70 | 2.56 | 0.15 | -4.75 | 2.31 | 0.94 |
| O4 | 2.85 | 3.35 | -0.99 | 0.30 | 2.35 | -0.55 |
| C5 | 1.95 | 0.92 | -1.39 | -18.71 | 7.03 | 4.83 |
| C6 | 1.08 | -0.13 | -0.66 | -1.38 | 2.45 | -4.38 |
| O7 | 1.69 | -0.99 | -0.16 | 3.03 | -4.04 | 3.67 |
| C8 | -0.37 | -0.29 | -0.89 | 5.61 | 5.38 | -1.66 |
| C9 | -1.03 | -1.12 | -0.25 | -9.09 | -3.76 | -0.68 |
| O10 | -0.54 | -2.10 | 0.36 | -0.84 | -4.14 | 3.60 |
| C11 | -2.63 | -1.36 | -0.39 | 1.97 | 6.20 | -0.16 |
| C12 | -3.26 | -1.34 | 1.13 | -4.62 | 13.82 | -12.81 |
| O13 | -3.06 | -2.37 | 1.55 | 3.11 | -19.42 | 9.25 |
| H14 | 3.86 | 1.36 | 0.70 | -1.44 | 0.78 | 0.70 |
| H15 | 2.37 | 1.10 | 1.56 | -4.26 | -5.28 | 3.66 |
| H16 | 3.01 | 2.77 | 1.82 | -0.22 | -2.91 | -1.99 |
| H17 | 2.73 | 0.70 | -1.62 | 16.46 | -5.20 | -4.26 |
| H18 | 1.38 | 1.30 | -2.26 | 0.37 | -0.23 | 0.28 |
| H19 | -0.76 | 0.38 | -1.54 | -1.65 | 2.12 | -1.61 |
| H20 | 0.36 | -1.92 | 0.44 | 3.83 | -0.06 | 0.41 |
| H21 | -2.91 | -2.20 | -0.97 | -0.01 | -0.92 | -0.06 |
| H22 | -2.90 | -0.37 | -1.00 | 0.01 | -2.04 | 1.16 |
| H23 | -2.96 | -0.55 | 1.63 | 1.84 | 4.10 | 2.16 |
| H24 | -4.33 | -1.10 | 0.87 | 0.26 | -0.53 | 0.61 |
| H25 | -2.15 | -2.70 | 1.57 | -0.49 | 0.43 | -0.02 |

Bond to hydrogen, length, relaxed length, force on H away from its neighbour:
C1–H14 1.15 1.08 -1.76
C1–H15 0.94 1.09 7.69
C1–H16 1.28 1.09 -3.52
C5–H17 0.84 1.09 17.76
C5–H18 1.11 1.09 -0.49
C8–H19 1.01 1.08 3.07
O10–H20 0.92 1.00 3.77
C11–H21 1.06 1.09 0.77
C11–H22 1.19 1.08 -2.29
C12–H23 0.98 1.10 4.96
C12–H24 1.13 1.09 -0.50
O13–H25 0.97 0.96 -0.61

C=CC[C@H](O)/C=C\C(=O)C(C)C:

Energy above the relaxed shape: 1.60 eV

| atom | x (Å) | y (Å) | z (Å) | Fx (eV/Å) | Fy (eV/Å) | Fz (eV/Å) |
| --- | --- | --- | --- | --- | --- | --- |
| C1 | 1.80 | -4.25 | -0.83 | -3.54 | -4.68 | 0.13 |
| C2 | 1.61 | -2.97 | -0.83 | 0.29 | 2.99 | -0.17 |
| C3 | 0.36 | -2.21 | -0.55 | -1.73 | -0.79 | 0.36 |
| C4 | 0.37 | -1.58 | 0.88 | 0.40 | -2.81 | 0.03 |
| O5 | 0.52 | -2.64 | 1.86 | -0.70 | 0.29 | 0.27 |
| C6 | -0.91 | -0.92 | 1.23 | 1.51 | -3.20 | 1.20 |
| C7 | -1.13 | 0.31 | 0.98 | -2.71 | 3.39 | -0.74 |
| C8 | -0.27 | 1.20 | 0.24 | 0.43 | 3.81 | -0.64 |
| O9 | 0.75 | 0.92 | -0.35 | 0.20 | -0.66 | -0.06 |
| C10 | -0.74 | 2.79 | 0.19 | 1.29 | -2.39 | -3.02 |
| C11 | 0.41 | 3.76 | -0.14 | 0.13 | -1.18 | 6.26 |
| C12 | -1.80 | 2.89 | -0.90 | -1.09 | -0.46 | 1.33 |
| H13 | 2.67 | -4.80 | -1.12 | 0.40 | 0.26 | 0.19 |
| H14 | 0.81 | -4.97 | -0.67 | 2.62 | 1.81 | -0.28 |
| H15 | 2.47 | -2.36 | -1.01 | 0.58 | 0.45 | -0.14 |
| H16 | -0.48 | -2.96 | -0.62 | 0.55 | 0.91 | 0.21 |
| H17 | 0.13 | -1.37 | -1.24 | 0.52 | -0.57 | 0.03 |
| H18 | 1.27 | -1.01 | 0.94 | 0.23 | 1.11 | 0.04 |
| H19 | 1.20 | -3.27 | 1.64 | 0.17 | 0.18 | -0.46 |
| H20 | -1.58 | -1.51 | 1.86 | 0.08 | 0.02 | -0.44 |
| H21 | -2.12 | 0.74 | 1.23 | 0.70 | -0.16 | 0.12 |
| H22 | -1.20 | 2.97 | 1.10 | -0.80 | 0.75 | 2.16 |
| H23 | 0.11 | 4.77 | -0.01 | -0.35 | 0.71 | -0.41 |
| H24 | 0.94 | 3.56 | -0.98 | 1.32 | -0.65 | -3.23 |
| H25 | 1.21 | 3.60 | 0.73 | -1.32 | 0.37 | -1.63 |
| H26 | -1.47 | 2.72 | -1.88 | 0.93 | -0.48 | -1.30 |
| H27 | -2.66 | 2.22 | -0.73 | 0.25 | 0.07 | 0.07 |
| H28 | -2.20 | 3.88 | -0.91 | -0.36 | 0.89 | 0.11 |

Bond to hydrogen, length, relaxed length, force on H away from its neighbour:
C1–H13 1.07 1.07 0.14
C1–H14 1.23 1.09 -3.19
C2–H15 1.07 1.08 0.75
C3–H16 1.13 1.09 -1.03
C3–H17 1.11 1.09 -0.56
C4–H18 1.07 1.10 0.79
O5–H19 0.95 0.96 0.11
C6–H20 1.09 1.09 -0.31
C7–H21 1.11 1.08 -0.66
C10–H22 1.04 1.09 2.38
C11–H23 1.06 1.09 0.72
C11–H24 1.01 1.09 3.50
C11–H25 1.19 1.09 -2.12
C12–H26 1.05 1.08 1.59
C12–H27 1.10 1.09 -0.23
C12–H28 1.07 1.09 0.96

CC(=O)N[C@H](C=O)CCc1ccccc1:

Energy above the relaxed shape: 2.04 eV

| atom | x (Å) | y (Å) | z (Å) | Fx (eV/Å) | Fy (eV/Å) | Fz (eV/Å) |
| --- | --- | --- | --- | --- | --- | --- |
| C1 | -0.42 | -0.38 | -4.17 | -1.60 | 0.01 | 1.33 |
| C2 | -0.41 | -0.39 | -2.60 | 0.84 | -0.34 | -5.64 |
| O3 | 0.21 | -1.28 | -2.12 | 0.74 | -1.37 | 2.44 |
| N4 | -0.96 | 0.68 | -2.08 | -2.57 | 2.50 | 1.03 |
| C5 | -1.18 | 0.73 | -0.65 | 1.34 | -0.69 | -0.88 |
| C6 | -2.51 | 1.16 | -0.40 | -6.39 | 5.15 | -0.98 |
| O7 | -3.34 | 1.73 | -1.24 | 3.73 | -2.84 | 2.64 |
| C8 | -0.15 | 1.60 | 0.05 | -1.56 | 1.95 | 1.28 |
| C9 | 1.17 | 0.97 | 0.25 | 1.40 | -1.02 | 1.15 |
| C10 | 1.23 | -0.07 | 1.38 | -1.06 | 0.16 | 1.30 |
| C11 | 1.16 | 0.33 | 2.75 | 1.03 | 4.52 | -3.21 |
| C12 | 1.14 | -0.51 | 3.79 | -1.20 | -3.01 | 0.29 |
| C13 | 1.00 | -1.86 | 3.47 | 0.37 | -3.02 | -1.07 |
| C14 | 1.08 | -2.40 | 2.10 | -0.44 | 3.55 | 4.08 |
| C15 | 1.13 | -1.44 | 1.15 | 0.88 | -0.26 | -4.63 |
| H16 | 0.56 | -0.53 | -4.54 | 0.90 | 0.38 | -0.31 |
| H17 | -0.98 | -1.24 | -4.48 | -0.30 | -0.75 | -0.03 |
| H18 | -0.99 | 0.44 | -4.59 | 0.46 | 0.50 | -0.23 |
| H19 | -1.71 | 1.21 | -2.63 | 1.65 | -1.14 | 0.93 |
| H20 | -1.21 | -0.28 | -0.27 | 0.72 | -0.61 | 0.32 |
| H21 | -2.86 | 1.29 | 0.67 | 0.60 | -0.76 | -0.84 |
| H22 | -0.56 | 1.97 | 1.05 | 0.42 | -0.73 | -0.97 |
| H23 | -0.05 | 2.55 | -0.51 | -0.06 | -0.61 | -0.08 |
| H24 | 1.94 | 1.70 | 0.44 | 0.05 | 0.66 | 0.38 |
| H25 | 1.53 | 0.56 | -0.67 | 0.01 | -0.76 | -0.74 |
| H26 | 1.20 | 1.46 | 2.93 | -0.15 | -1.57 | -0.14 |
| H27 | 0.95 | -0.20 | 4.78 | 0.27 | 0.39 | 0.82 |
| H28 | 0.85 | -2.64 | 4.23 | 0.20 | 0.72 | -0.04 |
| H29 | 1.00 | -3.40 | 1.85 | -0.11 | -1.76 | -0.10 |
| H30 | 1.16 | -1.79 | 0.04 | -0.18 | 0.79 | 1.89 |

Bond to hydrogen, length, relaxed length, force on H away from its neighbour:
C1–H16 1.06 1.08 0.89
C1–H17 1.07 1.09 0.77
C1–H18 1.08 1.09 0.23
N4–H19 1.07 1.01 -2.20
C5–H20 1.08 1.09 0.66
C6–H21 1.13 1.10 -1.07
C8–H22 1.14 1.09 -1.24
C8–H23 1.11 1.09 -0.49
C9–H24 1.08 1.09 0.55
C9–H25 1.07 1.09 0.93
C11–H26 1.14 1.09 -1.58
C12–H27 1.05 1.09 0.84
C13–H28 1.10 1.08 -0.57
C14–H29 1.03 1.08 1.74
C15–H30 1.16 1.08 -2.04

N/C=C/c1cccc(-c2ccccc2)c1:

Energy above the relaxed shape: 8.91 eV

| atom | x (Å) | y (Å) | z (Å) | Fx (eV/Å) | Fy (eV/Å) | Fz (eV/Å) |
| --- | --- | --- | --- | --- | --- | --- |
| N1 | 1.13 | -4.79 | -0.37 | -0.03 | -6.11 | -4.40 |
| C2 | 0.84 | -3.48 | -0.55 | 20.42 | -0.39 | -1.10 |
| C3 | 1.98 | -2.47 | -0.73 | -6.26 | -6.63 | 1.19 |
| C4 | 1.71 | -1.14 | -0.66 | -6.86 | 1.48 | 2.34 |
| C5 | 2.55 | -0.32 | -1.13 | 9.98 | 7.47 | -5.00 |
| C6 | 2.58 | 1.21 | -1.17 | -8.63 | -4.33 | 4.43 |
| C7 | 1.32 | 1.70 | -0.55 | 0.50 | -0.84 | -1.47 |
| C8 | 0.17 | 0.83 | 0.00 | 10.55 | -2.44 | -5.62 |
| C9 | -0.90 | 1.33 | 0.54 | -5.47 | 8.65 | -2.44 |
| C10 | -1.48 | 0.86 | 1.59 | -4.81 | 1.82 | 2.76 |
| C11 | -2.59 | 1.37 | 2.23 | -4.55 | 3.39 | -1.11 |
| C12 | -3.37 | 2.49 | 1.59 | 4.18 | -2.38 | -0.44 |
| C13 | -2.80 | 3.08 | 0.41 | 2.39 | -2.15 | 1.12 |
| C14 | -1.49 | 2.59 | -0.06 | -2.57 | -1.82 | 1.42 |
| C15 | 0.40 | -0.51 | -0.17 | 6.83 | 3.52 | -3.01 |
| H16 | 0.38 | -5.44 | -1.00 | 2.10 | 2.13 | 2.50 |
| H17 | 2.07 | -5.19 | -0.91 | -2.74 | 2.01 | 2.12 |
| H18 | 0.05 | -3.16 | -0.56 | -15.28 | 5.51 | 0.24 |
| H19 | 2.96 | -2.80 | -0.85 | 1.57 | -0.67 | -0.22 |
| H20 | 3.59 | -0.67 | -1.67 | -2.63 | 0.10 | 1.53 |
| H21 | 3.19 | 1.95 | -1.47 | 2.58 | 1.48 | -1.35 |
| H22 | 1.08 | 2.76 | -0.66 | 0.37 | -0.28 | 0.51 |
| H23 | -1.04 | 0.19 | 2.11 | 3.18 | -5.12 | 3.14 |
| H24 | -3.18 | 1.02 | 3.13 | 1.68 | -0.24 | -0.95 |
| H25 | -4.25 | 2.78 | 2.07 | -1.06 | 0.58 | 0.23 |
| H26 | -3.29 | 3.87 | -0.10 | -0.27 | 0.57 | -0.36 |
| H27 | -1.17 | 2.93 | -1.04 | 0.35 | 0.16 | 0.13 |
| H28 | -0.18 | -1.06 | 0.31 | -5.49 | -5.48 | 3.79 |

Bond to hydrogen, length, relaxed length, force on H away from its neighbour:
N1–H16 1.18 1.01 -3.86
N1–H17 1.16 1.01 -3.92
C2–H18 0.85 1.08 16.23
C3–H19 1.04 1.09 1.72
C5–H20 1.22 1.09 -2.94
C6–H21 1.00 1.08 3.06
C7–H22 1.09 1.08 -0.40
C10–H23 0.96 1.09 6.76
C11–H24 1.13 1.09 -1.56
C12–H25 1.04 1.08 1.16
C13–H26 1.06 1.08 0.72
C14–H27 1.09 1.07 0.04
C15–H28 0.93 1.08 8.60

C(/Oc1ccccc1)=C(/C1CCC1)C1CC1:

Energy above the relaxed shape: 0.59 eV

| atom | x (Å) | y (Å) | z (Å) | Fx (eV/Å) | Fy (eV/Å) | Fz (eV/Å) |
| --- | --- | --- | --- | --- | --- | --- |
| C1 | 0.64 | -0.20 | -0.58 | 0.65 | 0.19 | 3.45 |
| O2 | -0.14 | 0.69 | -1.24 | -0.01 | 0.59 | -0.62 |
| C3 | -0.78 | 0.22 | -2.36 | -0.04 | 0.33 | 0.60 |
| C4 | -1.18 | -1.08 | -2.45 | -0.91 | -1.60 | -1.48 |
| C5 | -1.92 | -1.48 | -3.61 | 1.00 | -1.33 | 2.45 |
| C6 | -2.23 | -0.58 | -4.55 | -1.52 | -0.02 | -3.66 |
| C7 | -1.80 | 0.72 | -4.46 | -0.13 | 1.96 | 0.00 |
| C8 | -1.10 | 1.14 | -3.34 | 0.24 | 0.86 | -0.15 |
| C9 | 0.86 | -0.05 | 0.78 | -1.52 | 0.74 | -2.88 |
| C10 | 0.22 | 1.11 | 1.52 | 0.35 | -0.43 | 0.28 |
| C11 | -0.42 | 0.90 | 2.93 | 1.26 | -0.27 | 0.14 |
| C12 | 0.10 | 2.31 | 3.32 | 0.28 | -0.26 | -1.13 |
| C13 | 1.16 | 2.19 | 2.15 | -1.25 | -0.57 | 0.81 |
| C14 | 1.71 | -0.99 | 1.49 | 0.06 | 0.99 | 0.36 |
| C15 | 1.07 | -2.09 | 2.26 | 1.56 | -0.99 | 2.30 |
| C16 | 1.90 | -2.38 | 1.07 | -0.34 | -1.38 | -2.58 |
| H17 | 1.11 | -0.98 | -1.14 | 0.10 | -0.24 | -0.41 |
| H18 | -0.95 | -1.84 | -1.71 | 0.02 | 0.28 | 0.14 |
| H19 | -2.22 | -2.52 | -3.69 | 0.04 | 0.27 | 0.04 |
| H20 | -2.80 | -0.88 | -5.50 | 0.79 | 0.31 | 1.58 |
| H21 | -2.08 | 1.48 | -5.22 | 0.27 | -0.74 | 0.48 |
| H22 | -0.80 | 2.19 | -3.20 | -0.12 | -0.58 | -0.15 |
| H23 | -0.51 | 1.59 | 0.87 | -0.05 | 0.14 | -0.16 |
| H24 | -1.48 | 0.69 | 2.98 | -0.04 | -0.01 | 0.05 |
| H25 | 0.16 | 0.12 | 3.47 | -0.55 | 0.42 | -0.27 |
| H26 | -0.65 | 3.04 | 3.06 | -0.11 | 0.29 | 0.00 |
| H27 | 0.47 | 2.49 | 4.32 | 0.08 | -0.07 | 0.30 |
| H28 | 2.05 | 1.70 | 2.53 | 0.20 | 0.20 | -0.10 |
| H29 | 1.37 | 3.06 | 1.55 | 0.23 | 0.12 | -0.04 |
| H30 | 2.53 | -0.50 | 1.97 | 0.45 | -0.08 | 0.28 |
| H31 | 1.54 | -2.39 | 3.23 | -0.60 | 0.49 | -0.91 |
| H32 | 0.04 | -2.25 | 2.21 | -1.11 | -0.02 | -0.21 |
| H33 | 2.90 | -2.78 | 1.17 | -0.18 | -0.17 | 0.14 |
| H34 | 1.35 | -2.74 | 0.14 | 0.92 | 0.58 | 1.36 |

Bond to hydrogen, length, relaxed length, force on H away from its neighbour:
C1–H17 1.07 1.08 0.43
C4–H18 1.09 1.08 -0.10
C5–H19 1.09 1.08 -0.27
C6–H20 1.15 1.09 -1.78
C7–H21 1.11 1.08 -0.90
C8–H22 1.10 1.09 -0.60
C10–H23 1.09 1.09 0.19
C11–H24 1.08 1.08 0.04
C11–H25 1.11 1.09 -0.71
C12–H26 1.08 1.09 0.27
C12–H27 1.08 1.08 0.29
C13–H28 1.08 1.09 0.04
C13–H29 1.08 1.08 0.16
C14–H30 1.07 1.09 0.43
C15–H31 1.12 1.08 -1.17
C15–H32 1.04 1.08 1.11
C16–H33 1.08 1.08 -0.09
C16–H34 1.14 1.08 -1.74

CP(C)C(=O)C(=O)c1cccs1:

Energy above the relaxed shape: 5.17 eV

| atom | x (Å) | y (Å) | z (Å) | Fx (eV/Å) | Fy (eV/Å) | Fz (eV/Å) |
| --- | --- | --- | --- | --- | --- | --- |
| C1 | 2.21 | -1.13 | 1.31 | -1.23 | -3.27 | 1.24 |
| P2 | 2.56 | 0.12 | 0.16 | 2.36 | 2.68 | -0.35 |
| C3 | 2.75 | 1.62 | 1.41 | -0.97 | -1.91 | -3.37 |
| C4 | 0.89 | 0.62 | -0.41 | 4.78 | -13.50 | -0.11 |
| O5 | 0.41 | 1.59 | -0.31 | -5.94 | 13.57 | 0.96 |
| C6 | 0.08 | -0.61 | -0.92 | -2.26 | -1.28 | -2.84 |
| O7 | 0.65 | -1.61 | -1.34 | 0.36 | 0.49 | 0.77 |
| C8 | -1.46 | -0.50 | -1.20 | 2.34 | 0.80 | 2.28 |
| C9 | -2.27 | 0.53 | -0.66 | 1.14 | -2.61 | -2.37 |
| C10 | -3.56 | 0.00 | -1.02 | -1.48 | 19.65 | 8.16 |
| C11 | -3.83 | -1.04 | -1.47 | 5.49 | -9.18 | -2.97 |
| S12 | -2.36 | -1.92 | -1.80 | 1.78 | 1.07 | 0.57 |
| H13 | 1.87 | -2.09 | 0.84 | 0.51 | 0.82 | 0.00 |
| H14 | 3.04 | -1.44 | 1.96 | -0.27 | 0.63 | -0.43 |
| H15 | 1.35 | -0.87 | 1.92 | -0.08 | 0.20 | 0.58 |
| H16 | 3.63 | 1.41 | 1.93 | 1.49 | 0.19 | 1.06 |
| H17 | 2.73 | 2.45 | 0.75 | 0.75 | 0.94 | -0.27 |
| H18 | 1.87 | 1.70 | 1.95 | -1.32 | -0.15 | 1.46 |
| H19 | -1.94 | 1.56 | -0.31 | -0.72 | -1.83 | -0.43 |
| H20 | -4.39 | 0.94 | -0.76 | 1.53 | -3.05 | -0.82 |
| H21 | -4.53 | -1.52 | -1.80 | -8.25 | -4.27 | -3.13 |

Bond to hydrogen, length, relaxed length, force on H away from its neighbour:
C1–H13 1.12 1.09 -0.86
C1–H14 1.10 1.09 -0.64
C1–H15 1.09 1.09 0.44
C3–H16 1.04 1.09 1.75
C3–H17 1.06 1.09 0.89
C3–H18 1.04 1.09 1.87
C9–H19 1.14 1.07 -2.00
C10–H20 1.28 1.08 -3.40
C11–H21 0.91 1.08 9.73